# Vibrations (computed, gas phase, harmonic)

## COC[C@@H](Cl)CCCl, C5H10Cl2O

Vibrational wavenumbers, cm⁻¹: 41, 76, 100, 113, 178, 209, 235, 290, 346, 391, 407, 542, 688, 724, 847, 918, 994, 1006, 1061, 1115, 1135, 1174, 1182, 1187, 1228, 1235, 1260, 1304, 1330, 1353, 1410, 1425, 1472, 1482, 1493, 1501, 1513, 1528, 2987, 3000, 3037, 3038, 3058, 3097, 3106, 3122, 3146, 3162
Zero-point energy: 390 kJ/mol
Entropy at 298.15 K (vibrations below 60 cm^-1 counted as 60): 417.1 J/(mol K)
Rotational constants (GHz): 1.676, 0.779, 0.589

## COC[C@@H](Cl)CCOC(F)(F)F, C6H10ClF3O2

Vibrational wavenumbers, cm⁻¹: 18, 27, 57, 81, 111, 121, 150, 214, 223, 234, 281, 347, 394, 418, 440, 444, 548, 604, 626, 687, 728, 846, 880, 933, 1002, 1010, 1077, 1103, 1136, 1143, 1178, 1188, 1192, 1220, 1235, 1252, 1271, 1286, 1314, 1319, 1352, 1413, 1427, 1445, 1475, 1483, 1501, 1513, 1528, 1528, 2988, 3002, 3038, 3053, 3060, 3072, 3108, 3127, 3132, 3149
Zero-point energy: 441 kJ/mol
Entropy at 298.15 K (vibrations below 60 cm^-1 counted as 60): 483.9 J/(mol K)
Rotational constants (GHz): 1.274, 0.353, 0.308

## COC[C@@H](Cl)CCc1cccs1, C9H13ClOS

Vibrational wavenumbers, cm⁻¹: 24, 29, 52, 79, 109, 137, 168, 205, 235, 277, 323, 345, 388, 399, 502, 536, 567, 615, 665, 706, 722, 759, 833, 859, 868, 911, 917, 980, 1001, 1045, 1062, 1096, 1116, 1131, 1145, 1178, 1187, 1213, 1230, 1234, 1255, 1287, 1307, 1345, 1358, 1398, 1409, 1423, 1479, 1482, 1485, 1491, 1501, 1512, 1527, 1580, 2988, 3000, 3035, 3040, 3053, 3057, 3089, 3105, 3112, 3145, 3206, 3223, 3255
Zero-point energy: 538 kJ/mol
Entropy at 298.15 K (vibrations below 60 cm^-1 counted as 60): 481.0 J/(mol K)
Rotational constants (GHz): 0.959, 0.424, 0.346

## COCC[C@@H](Cl)B(O)O, C4H10BClO3

Vibrational wavenumbers, cm⁻¹: 50, 56, 98, 120, 178, 200, 232, 264, 317, 360, 397, 453, 500, 560, 596, 612, 743, 784, 879, 920, 1010, 1023, 1052, 1063, 1110, 1172, 1185, 1192, 1223, 1242, 1272, 1305, 1374, 1407, 1426, 1442, 1476, 1481, 1500, 1512, 1530, 2998, 3004, 3038, 3053, 3061, 3089, 3103, 3144, 3829, 3865
Zero-point energy: 404 kJ/mol
Entropy at 298.15 K (vibrations below 60 cm^-1 counted as 60): 426.7 J/(mol K)
Rotational constants (GHz): 1.399, 1.193, 0.947

## COCC[C@@H](Cl)C(F)(F)F, C5H8ClF3O

Vibrational wavenumbers, cm⁻¹: 41, 64, 83, 107, 178, 201, 226, 246, 314, 320, 366, 445, 520, 553, 573, 693, 730, 869, 882, 948, 1043, 1095, 1118, 1160, 1174, 1188, 1198, 1229, 1255, 1276, 1303, 1335, 1363, 1411, 1431, 1478, 1483, 1501, 1513, 1531, 2996, 3002, 3036, 3059, 3066, 3118, 3136, 3146
Zero-point energy: 353 kJ/mol
Entropy at 298.15 K (vibrations below 60 cm^-1 counted as 60): 434.8 J/(mol K)
Rotational constants (GHz): 1.782, 0.646, 0.564

## COCC[C@@H](Cl)[C@@H]1CO1, C6H11ClO2

Vibrational wavenumbers, cm⁻¹: 44, 75, 81, 107, 169, 201, 241, 281, 314, 345, 418, 468, 559, 705, 836, 865, 879, 917, 974, 1042, 1073, 1104, 1122, 1151, 1164, 1174, 1185, 1189, 1211, 1246, 1268, 1275, 1286, 1334, 1400, 1427, 1462, 1471, 1482, 1500, 1513, 1530, 1536, 2990, 2998, 3028, 3047, 3053, 3097, 3118, 3124, 3139, 3143, 3216
Zero-point energy: 440 kJ/mol
Entropy at 298.15 K (vibrations below 60 cm^-1 counted as 60): 423.4 J/(mol K)
Rotational constants (GHz): 1.976, 0.779, 0.645